Distorted molecules: computed forces (eV/Å, ±0.009) and positions (Å); atoms in the order of the SMILES, hydrogens last

**CS(=O)(=O)[C@@H]1C(=O)N[C@@H]1[SiH3]**

Energy above the relaxed shape: 0.962 eV

{"atoms": ["C", "S", "O", "O", "C", "C", "O", "N", "C", "Si", "H", "H", "H", "H", "H", "H", "H", "H", "H"],
 "forces": [[0.404, 0.325, -1.664], [-3.88, -2.268, -2.968], [1.386, 0.093, -2.164], [1.825, 3.792, 3.84], [0.436, -1.721, 2.765], [-2.435, -1.017, 1.548], [3.651, 0.547, -1.828], [0.144, 0.634, -3.718], [0.045, -0.49, 0.799], [-0.359, -0.964, -3.023], [-0.695, -0.433, 1.4], [0.018, 0.362, 0.387], [0.45, -0.69, 0.113], [-0.144, 0.496, 0.108], [-0.077, -0.002, 1.01], [-0.749, 0.69, 0.7], [0.793, -0.454, 0.326], [-0.83, 1.357, 1.492], [0.021, -0.255, 0.876]],
 "positions": [[-2.331, 0.668, -1.172], [-0.558, 0.725, -1.058], [-0.088, 0.76, -2.376], [-0.272, 1.726, -0.175], [-0.155, -0.792, -0.394], [-0.799, -1.024, 1.072], [-1.959, -1.094, 1.554], [0.429, -1.259, 1.652], [1.228, -0.883, 0.359], [2.391, 0.646, 0.619], [-2.722, 0.518, -0.214], [-2.615, -0.122, -1.886], [-2.661, 1.664, -1.543], [-0.317, -1.641, -1.07], [0.76, -1.271, 2.582], [1.842, -1.731, -0.067], [3.661, 0.149, 1.048], [1.885, 1.513, 1.558], [2.547, 1.264, -0.768]]}

**O=C(O)C#CCC(F)F**

Energy above the relaxed shape: 3.298 eV

{"atoms": ["O", "C", "O", "C", "C", "C", "C", "F", "F", "H", "H", "H", "H"],
 "forces": [[4.921, -4.072, 1.372], [-5.784, 6.406, -0.98], [2.08, 1.446, -2.441], [-2.263, -17.031, 13.77], [1.027, 14.986, -11.755], [1.571, -5.179, -3.593], [-6.946, 4.99, 1.026], [1.403, 1.347, -0.184], [0.469, -2.599, 2.733], [0.05, -0.981, 0.647], [0.355, 0.331, 0.661], [2.39, 1.047, 0.575], [0.728, -0.692, -1.83]],
 "positions": [[1.17, -2.893, 1.676], [0.276, -2.296, 1.338], [-1.043, -2.447, 1.92], [0.447, -0.977, 0.459], [0.485, -0.19, -0.276], [0.608, 1.043, -1.061], [-0.423, 1.928, -0.982], [-0.562, 2.387, 0.325], [-0.357, 3.051, -1.983], [-1.01, -3.307, 2.308], [0.547, 0.687, -2.13], [1.517, 1.509, -0.998], [-1.482, 1.614, -0.976]]}

**CC(=O)OOC(=O)CB(O)O**

Energy above the relaxed shape: 2.555 eV

{"atoms": ["C", "C", "O", "O", "O", "C", "O", "C", "B", "O", "O", "H", "H", "H", "H", "H", "H", "H"],
 "forces": [[0.286, 0.651, -0.337], [1.373, 5.818, -3.224], [-3.256, -7.92, 4.153], [1.971, 1.059, -0.263], [-0.224, 0.081, 0.146], [0.119, -0.036, -0.417], [-0.066, 0.02, 0.119], [-0.082, -0.043, 0.052], [0.392, 0.19, 0.168], [-0.112, 0.042, -0.108], [-0.562, 0.418, -0.555], [0.042, 0.026, -0.008], [-0.133, 0.077, -0.086], [0.047, 0.013, 0.016], [0.008, -0.027, 0.019], [-0.007, 0.009, 0.001], [-0.008, -0.057, 0.029], [0.211, -0.32, 0.293]],
 "positions": [[1.766, -2.001, 2.18], [0.994, -0.981, 1.404], [1.567, 0.308, 0.744], [-0.319, -1.345, 1.368], [-1.08, -0.367, 0.655], [-0.946, -0.567, -0.717], [-0.322, -1.466, -1.186], [-1.628, 0.563, -1.4], [-0.719, 1.873, -1.472], [-1.165, 2.84, -2.319], [0.407, 2.083, -0.76], [2.107, -1.54, 3.105], [1.162, -2.874, 2.405], [2.635, -2.284, 1.594], [-1.895, 0.247, -2.406], [-2.543, 0.826, -0.868], [-0.588, 3.607, -2.31], [0.699, 1.376, -0.168]]}

**CC#Cc1ccnc(-c2ccc(N)cc2)n1**

Energy above the relaxed shape: 1.062 eV

{"atoms": ["C", "C", "C", "C", "C", "C", "N", "C", "C", "C", "C", "C", "N", "C", "C", "N", "H", "H", "H", "H", "H", "H", "H", "H", "H", "H", "H"],
 "forces": [[-0.003, 0.026, -0.017], [0.001, -0.048, -0.033], [0.02, 0.064, 0.032], [-0.224, -0.345, -0.071], [-3.351, -2.497, 0.801], [-0.322, -0.078, 0.176], [0.052, -0.063, -0.084], [0.021, 0.014, 0.005], [-0.001, 0.024, 0.009], [-0.002, -0.028, -0.015], [0.014, 0.005, -0.009], [-0.024, -0.022, 0.006], [0.006, 0.027, 0.011], [-0.008, 0.012, -0.002], [0.007, 0.0, 0.008], [-0.031, 0.081, 0.081], [-0.004, -0.015, 0.021], [0.009, 0.005, 0.01], [-0.008, -0.006, -0.003], [3.827, 2.857, -0.911], [0.014, 0.001, -0.006], [-0.001, 0.0, 0.005], [-0.003, 0.004, 0.006], [0.002, -0.011, -0.002], [0.0, -0.003, -0.01], [0.006, -0.005, -0.002], [0.004, -0.002, -0.004]],
 "positions": [[-2.031, -5.083, -1.841], [-1.955, -3.835, -1.091], [-1.87, -2.797, -0.482], [-1.77, -1.567, 0.248], [-2.741, -1.209, 1.183], [-2.551, -0.002, 1.833], [-1.508, 0.79, 1.6], [-0.625, 0.359, 0.684], [0.545, 1.213, 0.414], [0.717, 2.425, 1.086], [1.821, 3.223, 0.838], [2.786, 2.831, -0.095], [3.925, 3.602, -0.301], [2.615, 1.619, -0.769], [1.51, 0.824, -0.519], [-0.715, -0.787, -0.004], [-2.076, -5.935, -1.166], [-2.92, -5.1, -2.47], [-1.156, -5.195, -2.478], [-3.844, -2.035, 1.444], [-3.263, 0.347, 2.571], [-0.026, 2.733, 1.807], [1.944, 4.157, 1.37], [3.821, 4.578, -0.08], [4.374, 3.464, -1.19], [3.357, 1.302, -1.491], [1.381, -0.111, -1.043]]}

**C#C/C(O)=C/C(=O)COC(C)=O**

Energy above the relaxed shape: 0.531 eV

{"atoms": ["C", "C", "C", "O", "C", "C", "O", "C", "O", "C", "C", "O", "H", "H", "H", "H", "H", "H", "H", "H"],
 "forces": [[-0.012, 0.01, -0.024], [0.021, -0.018, 0.05], [0.005, -0.005, -0.02], [-0.009, 0.002, 0.012], [0.008, -0.045, 0.006], [0.136, 0.201, -0.063], [0.022, -0.03, 0.011], [2.245, 2.408, -0.73], [0.082, 0.225, -0.153], [-0.016, -0.059, 0.025], [-0.008, 0.032, -0.012], [-0.022, -0.01, -0.034], [-0.004, 0.003, -0.012], [-0.006, 0.004, -0.001], [0.004, 0.009, 0.01], [0.151, 0.124, -0.048], [-2.608, -2.837, 0.986], [-0.001, -0.012, -0.002], [0.014, -0.001, 0.003], [-0.001, -0.001, -0.001]],
 "positions": [[-2.818, 2.47, -3.521], [-2.332, 2.037, -2.507], [-1.743, 1.52, -1.309], [-2.491, 1.649, -0.221], [-0.509, 0.946, -1.311], [0.053, 0.436, -0.081], [-0.538, 0.493, 0.998], [1.441, -0.165, -0.166], [1.867, -0.672, 1.081], [1.261, -1.827, 1.447], [1.65, -2.214, 2.839], [0.518, -2.432, 0.723], [-3.251, 2.853, -4.412], [-1.965, 1.247, 0.514], [0.037, 0.869, -2.238], [1.444, -0.943, -0.93], [2.292, 0.769, -0.496], [1.248, -3.193, 3.066], [2.732, -2.21, 2.94], [1.247, -1.476, 3.531]]}

**O=C(/C=C/Br)CCl**

Energy above the relaxed shape: 0.308 eV

{"atoms": ["O", "C", "C", "C", "Br", "C", "Cl", "H", "H", "H", "H"],
 "forces": [[-0.101, -0.264, -0.177], [-0.299, 1.141, 0.572], [3.864, 1.817, -0.71], [-2.064, 0.995, 0.311], [0.403, 0.2, 0.003], [-0.138, -1.772, 0.786], [0.037, 0.134, -0.282], [-1.884, -2.878, 0.059], [0.162, -0.342, 0.024], [-0.199, 0.232, -0.105], [0.218, 0.739, -0.48]],
 "positions": [[1.306, 1.253, -0.018], [0.678, 0.213, -0.094], [-0.81, 0.165, 0.202], [-1.386, 1.316, 0.41], [-3.269, 1.326, 0.729], [1.405, -1.058, -0.345], [0.562, -2.092, -1.534], [-1.225, -0.746, 0.172], [-0.949, 2.306, 0.381], [2.444, -0.927, -0.635], [1.358, -1.693, 0.573]]}